# Bond dissociation enthalpies (calculated, isolated molecules, 298.15 K, some bonds left out, machine-learned potential, ±0.5 kcal/mol)

## O=NOC[N+](=O)[O-]

bond: radicals formed, bond dissociation enthalpy (kcal/mol)
N-O: [N]=O + [O]C[N+](=O)[O-], 40.4
C-N: [CH2]ON=O + O=[N+][O-], 56.9
C-O: [O]N=O + [CH2][N+](=O)[O-], 57.9

## CC(C)(C)C1CCCC(C(=O)O)O1

C-C: C[C](C)C + O=C(O)C1CCC[CH]O1, 85.6
C-C: [CH3] + C[C](C)C1CCCC(C(=O)O)O1, 87.2
C-C: CC(C)(C)C1CCC[CH]O1 + O=[C]O, 88.9
C-H: CC(C)(C)[C]1CCCC(C(=O)O)O1 + [H], 96.1
C-H: CC(C)(C)C1C[CH]CC(C(=O)O)O1 + [H], 99.3
C-H: CC(C)(C)C1[CH]CCC(C(=O)O)O1 + [H], 100.1
C-H: CC(C)(C)C1CC[CH]C(C(=O)O)O1 + [H], 100.7
C-H: [CH2]C(C)(C)C1CCCC(C(=O)O)O1 + [H], 102.5
C-O: CC(C)(C)C1CCCC([C]=O)O1 + [OH], 109.4
O-H: CC(C)(C)C1CCCC(C([O])=O)O1 + [H], 110.8

## NC(=O)Nc1ccc([N+](=O)[O-])cc1

C-N: NC(=O)Nc1cc[c]cc1 + O=[N+][O-], 75.3
C-N: N[C]=O + [NH]c1ccc([N+](=O)[O-])cc1, 82.5
N-H: NC(=O)[N]c1ccc([N+](=O)[O-])cc1 + [H], 94.3
C-N: [NH2] + O=[C]Nc1ccc([N+](=O)[O-])cc1, 97.4
C-N: [NH]C(N)=O + O=[N+]([O-])c1cc[c]cc1, 107.2
N-H: [NH]C(=O)Nc1ccc([N+](=O)[O-])cc1 + [H], 107.4
C-H: NC(=O)Nc1[c]cc([N+](=O)[O-])cc1 + [H], 113.2
C-H: NC(=O)Nc1c[c]c([N+](=O)[O-])cc1 + [H], 115.4

## CC(=O)CCNC(=O)C(N)F

C-C: [CH2]C(C)=O + [CH2]NC(=O)C(N)F, 80.2
C-C: CC(=O)CCN[C]=O + N[CH]F, 86.0
C-C: [CH3] + NC(F)C(=O)NCC[C]=O, 86.0
C-C: C[C]=O + [CH2]CNC(=O)C(N)F, 86.5
C-N: CC(=O)CCNC(=O)[CH]F + [NH2], 88.4
C-H: CC(=O)CCNC(=O)[C](N)F + [H], 88.5
C-H: CC(=O)C[CH]NC(=O)C(N)F + [H], 94.3
C-H: CC(=O)[CH]CNC(=O)C(N)F + [H], 95.0
C-H: [CH2]C(=O)CCNC(=O)C(N)F + [H], 96.4
C-N: [CH2]CC(C)=O + [NH]C(=O)C(N)F, 100.1
C-F: CC(=O)CCNC(=O)[CH]N + [F], 100.2
C-N: CC(=O)CC[NH] + NC(F)[C]=O, 101.1
N-H: CC(=O)CCNC(=O)C([NH])F + [H], 101.9
N-H: CC(=O)CC[N]C(=O)C(N)F + [H], 111.2

## COCN=CCC=O

C-C: [CH2]C=NCOC + [CH]=O, 71.2
C-N: [CH2]OC + [N]=CCC=O, 74.4
C-O: C[O] + [CH2]N=CCC=O, 76.0
C-H: CO[CH]N=CCC=O + [H], 79.8
C-O: [CH3] + [O]CN=CCC=O, 82.2
C-C: [CH]=NCOC + [CH2]C=O, 82.6
C-H: COCN=C[CH]C=O + [H], 84.2
C-H: COCN=CC[C]=O + [H], 89.7
C-H: [CH2]OCN=CCC=O + [H], 96.8
C-H: COCN=[C]CC=O + [H], 98.3

## COC(=O)c1cncc(C(F)(F)F)c1

C-O: [CH3] + [O]C(=O)c1cncc(C(F)(F)F)c1, 89.8
C-H: [CH2]OC(=O)c1cncc(C(F)(F)F)c1 + [H], 99.7
C-O: C[O] + O=[C]c1cncc(C(F)(F)F)c1, 101.8
C-C: CO[C]=O + FC(F)(F)c1c[c]cnc1, 107.6
C-H: COC(=O)c1cn[c]c(C(F)(F)F)c1 + [H], 108.3
C-H: COC(=O)c1[c]ncc(C(F)(F)F)c1 + [H], 108.7
C-C: COC(=O)c1c[c]cnc1 + F[C](F)F, 109.3
C-H: COC(=O)c1[c]c(C(F)(F)F)cnc1 + [H], 114.7
C-F: COC(=O)c1cncc([C](F)F)c1 + [F], 118.9

## C#CCc1cc(OC)n[nH]1

C-O: C#CCc1cc([O])n[nH]1 + [CH3], 65.2
C-H: C#C[CH]c1cc(OC)n[nH]1 + [H], 79.5
N-H: C#CCC1=CC(OC)=N[N]1 + [H], 98.4
C-H: C#CCc1cc(O[CH2])n[nH]1 + [H], 98.5
C-C: C#C[CH2] + COc1c[c][nH]n1, 98.9
C-O: C#CCc1c[c]n[nH]1 + C[O], 107.8
C-C: [C]#C + [CH2]c1cc(OC)n[nH]1, 112.5
C-H: C#CCc1[c]c(OC)n[nH]1 + [H], 121.7
C-H: [C]#CCc1cc(OC)n[nH]1 + [H], 133.6

## CC(=O)Nc1ccc(P(=O)(O)O)cc1

C-N: C[C]=O + [NH]c1ccc(P(=O)(O)O)cc1, 84.0
C-C: [CH3] + O=[C]Nc1ccc(P(=O)(O)O)cc1, 88.2
N-H: CC(=O)[N]c1ccc(P(=O)(O)O)cc1 + [H], 97.6
C-H: [CH2]C(=O)Nc1ccc(P(=O)(O)O)cc1 + [H], 97.8
C-P: CC(=O)Nc1cc[c]cc1 + O=[P](O)O, 104.1
C-N: CC([NH])=O + O=P(O)(O)c1cc[c]cc1, 110.1
C-H: CC(=O)Nc1[c]cc(P(=O)(O)O)cc1 + [H], 113.1
C-H: CC(=O)Nc1c[c]c(P(=O)(O)O)cc1 + [H], 113.4
O-H: CC(=O)Nc1ccc(P([O])(=O)O)cc1 + [H], 113.9
O-P: CC(=O)Nc1ccc([P](=O)O)cc1 + [OH], 120.0